Proton affinities of O=C1NC(=O)C(C2CCC2)C1B(O)O (computed, gas phase, 298.15 K, machine-learned potential, ±0.6 kcal/mol)

{"ion_formed": "O=C1NC(=[OH+])C(C2CCC2)C1B(O)O", "atom": "O", "proton_affinity_kcal_per_mol": 202.6}
{"ion_formed": "O=C1NC(=[OH+])C(B(O)O)C1C1CCC1", "atom": "O", "proton_affinity_kcal_per_mol": 197.9}